**Weakest bonds, calculated (gas phase, 298.15 K, ±0.5 kcal/mol)**

| molecule | weakest bond | bond dissociation enthalpy (kcal/mol) |
| --- | --- | --- |
| NC(=O)c1ccc(C(=O)OO)o1 | O-O | 45.9 |
| COC(=O)COC(=O)COO | O-O | 47.7 |
| COC(=O)N1CCN([N+](=O)[O-])CC1 | N-N | 47.5 |
| O=C(CC(=O)OO)NCCO | O-O | 47.2 |